**Conformers (computed, gas phase, atoms numbered as in the SMILES, hydrogens last, machine-learned potential, ±0.004 eV)**

O=C(c1ncccn1)[C@@H]1C[C@H]2CCCC[C@H]2C1

conformer	shape	energy above the lowest (eV)
1	O1-C2-C3-N4 -166°; O1-C2-C9-C10 7°; C10 on C11 axial; C17 on C16 equatorial	0.000
2	O1-C2-C3-N4 168°; O1-C2-C9-C10 111°; C10 on C11 axial; C17 on C16 equatorial	0.004
3	O1-C2-C3-N4 30°; O1-C2-C9-C10 -140°; C10 on C11 axial; C17 on C16 equatorial	0.076

O=C(c1ncccn1)[C@H]1C[C@H]2CCCC[C@H]2C1

conformer	shape	energy above the lowest (eV)
1	O1-C2-C3-N4 1°; O1-C2-C9-C10 -104°; C10 on C11 equatorial; C17 on C16 axial	0.000
2	O1-C2-C3-N4 -24°; O1-C2-C9-C10 -4°; C10 on C11 equatorial; C17 on C16 axial	0.005
3	O1-C2-C3-N4 3°; O1-C2-C9-C10 115°; C10 on C11 equatorial; C17 on C16 axial	0.134
4	O1-C2-C3-N4 173°; O1-C2-C9-C10 -14°	0.165

CCC(=O)c1cccc(-c2ccccc2)c1

conformer	shape	energy above the lowest (eV)
1	C1-C2-C3-O4 -1°; C2-C3-C5-C6 -177°; C8-C9-C10-C11 39°	0.000
2	C1-C2-C3-O4 4°; C2-C3-C5-C6 0°; C8-C9-C10-C11 -142°	0.001
3	C1-C2-C3-O4 99°; C2-C3-C5-C6 174°; C8-C9-C10-C11 39°	0.044
4	C1-C2-C3-O4 98°; C2-C3-C5-C6 -4°; C8-C9-C10-C11 36°	0.046

CC(C)(CC(=O)O)Oc1nc(C(F)(F)F)nc(/C=N/O)c1/C=N\O

conformer	shape	energy above the lowest (eV)
1	C1-C2-C4-C5 -44°; C2-C4-C5-O6 110°; C4-C5-O7-H33 -179°; C1-C2-O8-C9 -173°; C2-O8-C9-N10 -10°	0.000
2	C1-C2-C4-C5 -175°; C2-C4-C5-O6 0°; C4-C5-O7-H33 -180°; C1-C2-O8-C9 -75°; C2-O8-C9-N10 19°	0.028
3	C1-C2-C4-C5 67°; C2-C4-C5-O6 -9°; C4-C5-O7-H33 178°; C1-C2-O8-C9 65°; C2-O8-C9-N10 -4°	0.063
4	C1-C2-C4-C5 71°; C2-C4-C5-O6 -72°; C4-C5-O7-H33 -180°; C1-C2-O8-C9 -62°; C2-O8-C9-N10 -1°	0.076

CC(C)(CC(=O)O)Oc1nc(C(F)(F)F)nc(/C=N\O)c1/C=N\O

conformer	shape	energy above the lowest (eV)
1	C1-C2-C4-C5 -68°; C2-C4-C5-O6 81°; C4-C5-O7-H33 167°; C1-C2-O8-C9 172°; C2-O8-C9-N10 21°; hydrogen bond O7-H···O24 2.27 Å	0.000
2	C1-C2-C4-C5 80°; C2-C4-C5-O6 106°; C4-C5-O7-H33 -179°; C1-C2-O8-C9 64°; C2-O8-C9-N10 2°; hydrogen bond O20-H···N16 1.76 Å	0.026
3	C1-C2-C4-C5 -175°; C2-C4-C5-O6 70°; C4-C5-O7-H33 -180°; C1-C2-O8-C9 68°; C2-O8-C9-N10 -10°	0.028
4	C1-C2-C4-C5 65°; C2-C4-C5-O6 -69°; C4-C5-O7-H33 179°; C1-C2-O8-C9 63°; C2-O8-C9-N10 1°	0.074

CNc1ccccc1/C(O)=N/OB(O)O/C=N/c1ccccc1

conformer	shape	energy above the lowest (eV)
1	C1-N2-C3-C4 0°; C7-C8-C9-O10 0°; C8-C9-O10-H32 180°; C9-N11-O12-B13 -179°; N11-O12-B13-O14 1°; hydrogen bond N2-H···N11 1.89 Å; hydrogen bond O10-H···O12 1.91 Å; hydrogen bond O14-H···N17 1.87 Å	0.000
2	C1-N2-C3-C4 11°; C7-C8-C9-O10 -4°; C8-C9-O10-H32 175°; C9-N11-O12-B13 115°; N11-O12-B13-O14 14°; hydrogen bond N2-H···N11 1.91 Å; hydrogen bond O10-H···N17 1.98 Å	0.077
3	C1-N2-C3-C4 3°; C7-C8-C9-O10 -1°; C8-C9-O10-H32 -175°; C9-N11-O12-B13 -123°; N11-O12-B13-O14 -16°; hydrogen bond N2-H···N11 1.89 Å; hydrogen bond O10-H···N17 2.03 Å; hydrogen bond O10-H···O12 1.95 Å	0.188
4	C1-N2-C3-C4 -1°; C7-C8-C9-O10 0°; C8-C9-O10-H32 180°; C9-N11-O12-B13 180°; N11-O12-B13-O14 180°; hydrogen bond N2-H···N11 1.89 Å; hydrogen bond O10-H···O12 1.93 Å	0.239
5	C1-N2-C3-C4 -12°; C7-C8-C9-O10 149°; C8-C9-O10-H32 179°; C9-N11-O12-B13 151°; N11-O12-B13-O14 168°; hydrogen bond O10-H···O12 1.88 Å	0.348